# Conformers (calculated, gas phase, atoms numbered as in the SMILES, hydrogens last, ±0.004 eV)

## C=C(NC[C@@H]1CCN[C@H]2NCC[C@H]12)c1ccsc1

conformer  shape                                                                                                                                     ΔE (eV)
1          C1-C2-N3-C4 -10°; C2-N3-C4-C5 -176°; N3-C4-C5-C6 -63°; C1-C2-C14-C15 28°; C4 on C5 axial; N10 on C9 equatorial; C12 on C13 equatorial     0.000
2          C1-C2-N3-C4 11°; C2-N3-C4-C5 98°; N3-C4-C5-C6 -68°; C1-C2-C14-C15 140°; C4 on C5 axial; N10 on C9 equatorial; C12 on C13 equatorial       0.112
3          C1-C2-N3-C4 -128°; C2-N3-C4-C5 180°; N3-C4-C5-C6 -167°; C1-C2-C14-C15 -138°; C4 on C5 axial; N10 on C9 equatorial; C12 on C13 equatorial  0.114
4          C1-C2-N3-C4 10°; C2-N3-C4-C5 -179°; N3-C4-C5-C6 59°; C1-C2-C14-C15 145°; C4 on C5 axial; N10 on C9 equatorial; C12 on C13 equatorial      0.116
5          C1-C2-N3-C4 9°; C2-N3-C4-C5 180°; N3-C4-C5-C6 -162°; C1-C2-C14-C15 143°; C4 on C5 axial; N10 on C9 equatorial; C12 on C13 equatorial      0.170

## C=C(NCOC(F)(F)F)c1cccc(OC)c1[C@@H](CN)C(C)C

conformer  shape                                                                                                                     ΔE (eV)
1          C1-C2-N3-C4 6°; C2-N3-C4-O5 70°; N3-C4-O5-C6 168°; C4-O5-C6-F7 56°; C1-C2-C10-C11 78°; hydrogen bond N3-H···N20 2.01 Å    0.000
2          C1-C2-N3-C4 -6°; C2-N3-C4-O5 -71°; N3-C4-O5-C6 163°; C4-O5-C6-F7 -64°; C1-C2-C10-C11 79°                                  0.059
3          C1-C2-N3-C4 16°; C2-N3-C4-O5 -82°; N3-C4-O5-C6 -58°; C4-O5-C6-F7 82°; C1-C2-C10-C11 73°; hydrogen bond N3-H···N20 2.05 Å  0.115
4          C1-C2-N3-C4 -141°; C2-N3-C4-O5 68°; N3-C4-O5-C6 -174°; C4-O5-C6-F7 -59°; C1-C2-C10-C11 75°                                0.151
5          C1-C2-N3-C4 -150°; C2-N3-C4-O5 74°; N3-C4-O5-C6 178°; C4-O5-C6-F7 -61°; C1-C2-C10-C11 97°                                 0.153